Tautomeric equilibria, computed (isolated molecules, 298.15 K, ±0.016 eV)

tautomer A: tautomer B; ΔH (A to B) (eV); ΔG (A to B) (eV)
CC(=O)NCN(C)C: C=C(O)NCN(C)C; 0.986; 1.054
CC(=O)NCN(C)C: CC(O)=NCN(C)C; 0.404; 0.460